Bonds broken and formed, computed (isolated molecules, 298.15 K, bond dissociation enthalpies in kJ/mol, machine-learned potential, ±1.9 kJ/mol):

COCC(=S)OC + hydrogen bromide (Br) → COC(=S)CBr + methanol (CO)
Broken: C-O in COCC(=S)OC 303, Br-H in hydrogen bromide (Br) 365
Formed: C-Br in COC(=S)CBr 240, O-H in methanol (CO) 438
ΔH = 668 - 678 = -10 kJ/mol